**Geometry of C#C[C@](N)(C#N)Cc1ccccc1, C11H10N2, calculated (isolated molecules, Å, at the energy minimum)**

23
C11H10N2
C 1.9536 3.7455 0.8908
C 1.6312 2.6104 0.6556
C 1.2175 1.2323 0.3607
N 1.4496 0.4009 1.5353
C 1.9887 0.7635 -0.8229
N 2.5797 0.3574 -1.7306
C -0.2927 1.2164 0.0144
C -0.8258 -0.1690 -0.2221
C -0.7524 -0.7563 -1.4858
C -1.2228 -2.0478 -1.6928
C -1.7750 -2.7674 -0.6387
C -1.8568 -2.1894 0.6232
C -1.3844 -0.8978 0.8291
H 2.2423 4.7459 1.0991
H 2.4244 0.4432 1.8027
H 1.2254 -0.5627 1.3164
H -0.4423 1.8440 -0.8634
H -0.7969 1.6812 0.8599
H -0.3209 -0.2032 -2.3093
H -1.1591 -2.4902 -2.6766
H -2.1440 -3.7700 -0.8013
H -2.2902 -2.7404 1.4459
H -1.4490 -0.4466 1.8106

Rotational constants (GHz): 1.706, 0.517, 0.454